Calculated enthalpies of isomers (isolated molecules, 298.15 K)

**C6H9NO3 (±0.8 kJ/mol)**

{"isomer": "CCC(=O)/N=C/OC(C)=O", "delta_h_relative_to_the_lowest_isomer_listed_kj_per_mol": 0.0}
{"isomer": "CCC(=O)/N=C\\OC(C)=O", "delta_h_relative_to_the_lowest_isomer_listed_kj_per_mol": 1.6}

**C11H18O2 (±2 kJ/mol)**

{"isomer": "CC(=O)[C@@H]1CCC(=O)[C@H](C(C)C)C1", "delta_h_relative_to_the_lowest_isomer_listed_kj_per_mol": 0.0}
{"isomer": "C=C(C)[C@H]1CC[C@@H](C(=O)OC)CC1", "delta_h_relative_to_the_lowest_isomer_listed_kj_per_mol": 27.1}
{"isomer": "C=C[C@@H](C[C@H](C=C)C(C)C)C(=O)O", "delta_h_relative_to_the_lowest_isomer_listed_kj_per_mol": 77.0}
{"isomer": "C=C(CO/C=C/C(C)(C)C)[C@@H]1CO1", "delta_h_relative_to_the_lowest_isomer_listed_kj_per_mol": 282.7}

**C12H16BN3O5S3 (±1.4 kJ/mol)**

{"isomer": "COB(O)c1ccncc1S[C@@H](N)[C@@](O)(c1cncs1)S(C)(=O)=O", "delta_h_relative_to_the_lowest_isomer_listed_kj_per_mol": 0.0}
{"isomer": "COB(O)c1ccncc1S[C@@H](N)[C@](O)(c1cncs1)S(C)(=O)=O", "delta_h_relative_to_the_lowest_isomer_listed_kj_per_mol": 1.0}

**C9H15NO2S (±1 kJ/mol)**

{"isomer": "C=C[C@@H](NC(C)=O)OC/C=C/SC", "delta_h_relative_to_the_lowest_isomer_listed_kj_per_mol": 0.0}
{"isomer": "C=C[C@@H](NC(C)=O)OC/C=C\\SC", "delta_h_relative_to_the_lowest_isomer_listed_kj_per_mol": 9.8}

**C7H9F3O (±0.9 kJ/mol)**

{"isomer": "COC/C=C/C=C/C(F)(F)F", "delta_h_relative_to_the_lowest_isomer_listed_kj_per_mol": 0.0}
{"isomer": "COC/C=C\\C=C\\C(F)(F)F", "delta_h_relative_to_the_lowest_isomer_listed_kj_per_mol": 9.6}
{"isomer": "COC/C=C/C=C\\C(F)(F)F", "delta_h_relative_to_the_lowest_isomer_listed_kj_per_mol": 12.6}
{"isomer": "COC/C=C\\C=C/C(F)(F)F", "delta_h_relative_to_the_lowest_isomer_listed_kj_per_mol": 19.9}

**C6H11NO (±0.8 kJ/mol)**

{"isomer": "O[C@@H]1N[C@H]1C1CCC1", "delta_h_relative_to_the_lowest_isomer_listed_kj_per_mol": 0.0}
{"isomer": "O[C@@H]1N[C@@H]1C1CCC1", "delta_h_relative_to_the_lowest_isomer_listed_kj_per_mol": 0.8}